# Electron affinities of radicals (calculated, isolated molecules, 298.15 K, machine-learned potential, ±2 kJ/mol)

radical	anion	electron affinity (kJ/mol)
[CH2]C(=O)c1ccncc1CC	[CH2-]C(=O)c1ccncc1CC	231.4
[O]C(=O)CC(Cl)CCCc1ccccc1	O=C([O-])CC(Cl)CCCc1ccccc1	384.2
CC(C)(C)[CH]C(=O)OC(=O)CN	CC(C)(C)[CH-]C(=O)OC(=O)CN	242.8
CC(C)(C)CC(=O)OC(=O)[CH]N	CC(C)(C)CC(=O)OC(=O)[CH-]N	152.2
CC(C)(C)CC(=O)OC(=O)C[NH]	CC(C)(C)CC(=O)OC(=O)C[NH-]	168.5
[NH]CC(N)C(=O)OCC1CC1	[NH-]CC(N)C(=O)OCC1CC1	126.9
NC[C](N)C(=O)OCC1CC1	NC[C-](N)C(=O)OCC1CC1	103.9
[NH]C(CN)C(=O)OCC1CC1	[NH-]C(CN)C(=O)OCC1CC1	134.9